Geometry (computed, gas phase, Å, at the energy minimum):

26
C6H14N2O3S
O -0.032 -3.358 0.288
C 1.313 0.604 -1.303
C 0.876 1.848 -0.538
N 0.455 0.431 -2.478
S -0.278 -2.239 1.144
H -1.605 0.364 1.342
H 0.900 2.722 -1.191
H 0.778 -0.352 -3.033
O 0.504 -2.022 2.322
H 2.368 0.725 -1.575
C -0.514 1.702 0.050
C -0.594 0.470 0.944
H -2.305 -3.130 1.230
H -1.238 1.601 -0.763
O -0.769 2.890 0.788
H 1.454 -1.531 -1.001
H 0.508 1.249 -3.071
H -0.920 -0.944 -0.661
H 0.092 0.597 1.784
N -1.860 -2.304 1.603
H -1.672 2.856 1.111
H -1.945 -2.242 2.608
C -0.208 -0.770 0.147
H 1.574 2.037 0.280
C 1.202 -0.640 -0.424
H 1.917 -0.566 0.398

Structure: N[C@H]1C[C@H](O)C[C@H](S(N)(=O)=O)C1

26
C6H14N2O3S
H -0.814 -1.110 0.812
C -0.789 0.297 -1.607
C -0.910 0.815 -0.172
H 0.737 -0.375 -2.959
C 1.335 -0.910 -0.953
C 0.670 0.032 -1.948
H -0.402 1.782 -0.097
H 2.399 -0.999 -1.191
H -1.959 0.970 0.083
N -1.354 1.193 -2.609
H 1.748 0.532 0.578
O 0.731 -2.202 -0.979
O 0.396 1.618 2.592
H -0.553 -1.126 3.984
H -1.334 -0.647 -1.677
H 1.216 0.981 -1.950
H 0.954 -0.384 3.933
O -1.859 0.566 2.729
H 0.771 -2.536 -1.877
C 1.197 -0.405 0.473
N 0.163 -0.718 3.401
S -0.459 0.478 2.455
C -0.269 -0.165 0.809
H 1.629 -1.136 1.154
H -2.338 1.346 -2.430
H -0.907 2.100 -2.553

Structure: N[C@H]1C[C@H](O)C[C@@H](S(N)(=O)=O)C1

26
C6H14N2O3S
C 0.746 0.724 0.040
C 0.875 -0.501 0.938
O -0.372 -1.911 2.475
H -1.446 -1.739 0.128
H -3.676 -0.015 -0.597
H 3.327 -0.751 -1.534
H -2.509 -1.007 1.328
H -0.510 1.493 -1.534
C -0.423 -0.721 1.704
H 1.710 -0.374 1.628
N -2.810 0.162 -1.090
H -0.595 0.140 2.363
C -1.722 0.369 -0.140
O 2.028 2.177 -1.689
H -0.275 -0.258 -1.581
N 2.472 -0.270 -1.770
S 2.262 1.061 -0.826
C -1.594 -0.855 0.753
H 1.067 -1.385 0.326
H 0.634 1.625 0.652
H -1.887 1.246 0.503
C -0.431 0.596 -0.919
H 2.412 -0.037 -2.750
H 0.352 -1.837 3.101
O 3.320 1.073 0.136
H -2.955 0.995 -1.647

Structure: N[C@H]1C[C@@H](O)C[C@@H](S(N)(=O)=O)C1

47
C16H26F3NO
H 2.868 3.489 -1.140
H 1.279 3.628 -3.143
C -1.860 -3.296 0.762
H -0.086 -2.722 2.908
C 3.321 1.718 -0.007
C -0.760 -1.192 1.527
N -1.302 -1.521 -0.829
H -1.978 -1.862 -1.501
H -4.190 -4.356 1.424
C 2.108 1.770 0.914
H 3.577 0.673 -0.205
H -1.871 0.533 2.303
C 1.590 2.601 -3.338
H -2.176 -4.563 2.473
H 2.015 0.797 -2.266
C -1.016 0.277 1.681
C -2.209 -2.513 3.136
C 0.603 1.899 -1.093
C 0.870 1.180 0.234
H -0.854 -3.723 0.731
F 0.814 0.706 -4.514
C 3.040 2.423 -1.327
C -2.528 -3.593 2.107
H -0.654 2.297 1.342
H -0.274 1.465 -1.572
C -1.763 -1.800 0.529
F -0.680 2.093 -3.821
H -2.752 -1.366 0.726
O -3.950 -3.622 1.993
C 0.578 2.003 -4.276
H 0.359 2.948 -0.886
F 0.601 2.629 -5.462
H -2.431 -3.776 -0.037
C -0.828 -1.920 2.887
H 1.899 2.809 1.188
H -0.557 -1.231 3.687
H 3.908 2.352 -1.986
H -2.972 -1.738 3.049
H 4.186 2.169 0.481
H -2.288 -2.923 4.142
H 2.306 1.231 1.842
C 1.810 1.846 -2.029
H -1.250 -0.518 -0.967
H 2.525 2.641 -3.898
H 1.072 0.130 0.008
C -0.328 1.282 1.128
H 0.228 -1.352 1.094

Structure: N[C@H]1C[C@H](O)CC[C@@H]1/C=C\[C@@H]1CCC[C@H](CC(F)(F)F)C1

25
C7H15NO2
H -2.553 -0.466 -1.073
H 0.418 0.138 -2.199
H -0.350 1.313 2.910
O -1.751 1.913 1.593
C 0.024 -1.456 -0.809
O 1.833 -1.244 -2.421
H 0.515 -0.562 1.694
C -0.915 -0.703 0.137
C -0.102 0.144 1.124
H -0.549 -2.033 -1.538
C 1.771 0.321 -0.550
H -1.466 0.722 -1.246
H 0.619 -2.168 -0.225
H -1.627 0.127 2.637
C 0.841 1.091 0.385
H -1.487 -1.432 0.716
H 1.424 1.662 1.109
H 0.261 1.825 -0.178
H -2.210 1.520 0.837
H 2.408 -0.347 0.040
H 2.378 -1.830 -1.889
H 2.429 0.995 -1.099
N -1.914 0.127 -0.559
C 0.983 -0.524 -1.538
C -0.981 0.864 2.143

Structure: N[C@H]1C[C@H](O)CC[C@H]1CO

25
C7H15NO2
H -0.791 -1.797 1.582
H 0.327 0.771 -1.487
H -3.021 -0.400 0.636
H -1.962 -0.509 -1.537
O -1.687 -1.467 1.668
O 2.892 1.087 -0.951
H 2.527 -0.735 -0.028
C -0.052 -1.265 -0.912
H 0.679 -0.015 1.421
C 0.286 0.661 0.653
N 0.967 1.947 0.860
H 2.582 1.624 -0.207
H 0.834 2.256 1.815
H -1.472 1.152 1.803
H -1.601 1.488 0.075
C -1.565 -1.156 -0.751
H 0.352 -1.995 -0.201
C -1.229 0.767 0.811
C 2.166 -0.119 -0.864
H 0.187 -1.657 -1.902
H -2.037 -2.132 -0.860
C -1.945 -0.562 0.598
H 0.536 2.652 0.271
H 2.366 -0.671 -1.783
C 0.660 0.072 -0.709

Structure: N[C@H]1C[C@H](O)CC[C@@H]1CO